**Calculated effects of one substituent (gas phase, 298.15 K, ±0.02 eV)**

Bond dissociation enthalpy

substituent: molecule | product | bond dissociation enthalpy (eV)
cyano: N#CCCCCCF | N#CCCC[CH]CF + [H] | 4.310
benzyl: FCCCCCCc1ccccc1 | FC[CH]CCCCc1ccccc1 + [H] | 4.326
methoxycarbonyl: COC(=O)CCCCCF | COC(=O)CCC[CH]CF + [H] | 4.315
trifluoromethyl: FCCCCCC(F)(F)F | FC[CH]CCCC(F)(F)F + [H] | 4.347
acetoxy: CC(=O)OCCCCCF | CC(=O)OCCC[CH]CF + [H] | 4.336
hydroxymethyl: OCCCCCCF | OCCCC[CH]CF + [H] | 4.296
methyl: CCCCCCF | CCCC[CH]CF + [H] | 4.331
tert-butyl: CC(C)(C)CCCCCF | CC(C)(C)CCC[CH]CF + [H] | 4.295
fluoro: FCCCCCF | FC[CH]CCCF + [H] | 4.323
ethynyl: C#CCCCCCF | C#CCCC[CH]CF + [H] | 4.344
carboxy: O=C(O)CCCCCF | O=C(O)CCC[CH]CF + [H] | 4.291
amino: NCCCCCF | NCCC[CH]CF + [H] | 4.319

Deprotonation enthalpy

substituent: molecule | product | deprotonation enthalpy (eV)
carbamoyl: CN(C=O)CC(N)=O | CN(C=O)[CH-]C(N)=O | 15.699
formyl: CN(C=O)CC=O | CN(C=O)[CH-]C=O | 15.129
methylsulfinyl: CN(C=O)CS(C)=O | CN(C=O)[CH-]S(C)=O | 15.670
acetyl: CC(=O)CN(C)C=O | CC(=O)[CH-]N(C)C=O | 15.268
carboxy: CN(C=O)CC(=O)O | CN(C=O)[CH-]C(=O)O | 15.351
nitro: CN(C=O)C[N+](=O)[O-] | CN(C=O)[CH-][N+](=O)[O-] | 14.950
cyano: CN(C=O)CC#N | CN(C=O)[CH-]C#N | 15.459
methoxycarbonyl: COC(=O)CN(C)C=O | COC(=O)[CH-]N(C)C=O | 15.486
methylsulfonyl: CN(C=O)CS(C)(=O)=O | CN(C=O)[CH-]S(C)(=O)=O | 15.437

Proton affinity

substituent: molecule | product | proton affinity (eV)
H: CNC(=O)C(N)CO | CNC(=[OH+])C(N)CO | 9.668
hydroxy: NC(CO)C(=O)NCO | NC(CO)C(=[OH+])NCO | 9.428
fluoro: NC(CO)C(=O)NCF | NC(CO)C(=[OH+])NCF | 9.304
methoxycarbonyl: COC(=O)CNC(=O)C(N)CO | COC(=O)CNC(=[OH+])C(N)CO | 9.697
methoxy: COCNC(=O)C(N)CO | COCNC(=[OH+])C(N)CO | 9.542
chloro: NC(CO)C(=O)NCCl | NC(CO)C(=[OH+])NCCl | 9.360
methylthio: CSCNC(=O)C(N)CO | CSCNC(=[OH+])C(N)CO | 9.569
carboxy: NC(CO)C(=O)NCC(=O)O | NC(CO)C(=[OH+])NCC(=O)O | 9.482
formyl: NC(CO)C(=O)NCC=O | NC(CO)C(=[OH+])NCC=O | 9.552
phenyl: NC(CO)C(=O)NCc1ccccc1 | NC(CO)C(=[OH+])NCc1ccccc1 | 9.734
dimethylamino: CN(C)CNC(=O)C(N)CO | CN(C)CNC(=[OH+])C(N)CO | 9.688
tert-butyl: CC(C)(C)CNC(=O)C(N)CO | CC(C)(C)CNC(=[OH+])C(N)CO | 9.744